# Bond dissociation enthalpies, computed (gas phase, 298.15 K, ±2 kJ/mol)

## CC(C)c1ccc(C(F)(F)F)cn1

bond: radicals formed; bond dissociation enthalpy (kJ/mol)
- C-F: CC(C)c1ccc([C](F)F)cn1 + [F]; 500
- C-H: CC(C)c1[c]cc(C(F)(F)F)cn1 + [H]; 475
- C-H: CC(C)c1c[c]c(C(F)(F)F)cn1 + [H]; 474
- C-C: CC(C)c1cc[c]cn1 + F[C](F)F; 462
- C-H: CC(C)c1ccc(C(F)(F)F)[c]n1 + [H]; 450
- C-H: [CH2]C(C)c1ccc(C(F)(F)F)cn1 + [H]; 427
- C-C: C[CH]C + FC(F)(F)c1cc[c]nc1; 414
- C-H: C[C](C)c1ccc(C(F)(F)F)cn1 + [H]; 360
- C-C: [CH3] + C[CH]c1ccc(C(F)(F)F)cn1; 322

## CCC1CCCC(C(C)C)O1

- C-H: [CH2]C(C)C1CCCC(CC)O1 + [H]; 426
- C-H: [CH2]CC1CCCC(C(C)C)O1 + [H]; 425
- C-H: CCC1[CH]CCC(C(C)C)O1 + [H]; 421
- C-H: C[CH]C1CCCC(C(C)C)O1 + [H]; 419
- C-H: CCC1CC[CH]C(C(C)C)O1 + [H]; 419
- C-H: CCC1C[CH]CC(C(C)C)O1 + [H]; 415
- C-H: CCC1CCCC([C](C)C)O1 + [H]; 409
- C-H: CCC1CCC[C](C(C)C)O1 + [H]; 400
- C-H: CC[C]1CCCC(C(C)C)O1 + [H]; 399
- C-C: [CH3] + [CH2]C1CCCC(C(C)C)O1; 381
- C-C: C[CH]C1CCCC(CC)O1 + [CH3]; 375
- C-C: [CH2]C + CC(C)C1CCC[CH]O1; 368
- C-C: CCC1CCC[CH]O1 + C[CH]C; 361